**Isomers of C6H12F2N2O2, computed (gas phase, 298.15 K, ±0.5 kcal/mol)**

isomer                    enthalpy above the lowest of these (kcal/mol)
COCCNC(=O)[C@@H](N)C(F)F  0.0
COC[C@@H](N)C(=O)NCC(F)F  0.0